Geometry (computed, isolated molecules, Å, at the energy minimum)

**O=C(Cc1ccccc1)/N=C\CF, C10H10FNO**

23
O=C(Cc1ccccc1)/N=C\CF
H -2.49 0.00 1.22
C -1.10 0.18 -0.41
C -1.01 -1.54 1.35
F 3.11 -0.83 1.42
H 1.28 2.17 -2.73
C 0.61 1.61 -2.09
O -0.93 -2.74 1.19
H 0.35 3.23 -0.70
H -1.15 1.95 0.79
C -0.58 -0.41 -1.56
C -1.93 -0.65 0.54
H 1.55 -1.76 0.55
H 1.66 -0.00 0.30
C 1.79 -0.81 1.02
H -0.84 -1.44 -1.80
N -0.30 -0.87 2.35
C -0.76 1.49 -0.11
H 0.66 -0.16 -3.29
H -2.62 -1.29 0.00
C 0.27 0.30 -2.40
H 1.42 -0.08 3.06
C 0.93 -0.57 2.23
C 0.10 2.21 -0.94

Rotational constants (GHz): 1.011, 0.686, 0.524

**O=C(Cc1ccccc1)/N=C/F, C9H8FNO**

20
O=C(Cc1ccccc1)/N=C/F
H -0.39 2.21 1.17
H 2.41 -0.16 -0.57
H -1.95 -0.02 -2.64
C -1.50 -1.70 -1.38
H -1.17 1.65 -1.01
H -1.85 -2.44 -2.10
C -1.56 -0.35 -1.69
C 1.41 1.11 1.49
H -0.17 -1.49 1.73
C -0.63 0.19 0.47
C -0.57 -1.17 0.77
O 2.04 0.62 2.39
C -0.10 1.20 1.47
C -1.00 -2.11 -0.15
H -0.46 0.99 2.47
N 2.03 1.68 0.36
H -0.95 -3.16 0.09
C 2.46 0.92 -0.53
F 3.06 1.43 -1.60
C -1.12 0.60 -0.76

Rotational constants (GHz): 1.358, 0.684, 0.552

**O=C(Cc1ccccc1)/N=C\c1ccco1, C13H11NO2**

27
O=C(Cc1ccccc1)/N=C\c1ccco1
O 2.42 1.99 0.50
H -1.29 -2.79 -0.89
C 1.26 -0.31 2.17
C -0.07 0.24 1.97
C 0.20 0.57 -2.05
C -2.22 0.18 2.35
O -1.06 -0.44 2.63
C -2.01 1.25 1.54
H -2.76 1.93 1.16
C 0.45 -1.54 -0.93
C 2.36 0.78 0.39
C -1.67 -0.95 -1.92
H 0.62 1.52 -2.37
H -1.73 0.96 -2.90
N 2.31 -0.08 1.49
H 1.06 -2.24 -0.38
H -2.70 -1.19 -2.15
C -1.12 0.26 -2.35
C 2.40 0.06 -0.95
H -0.06 2.02 0.72
C 1.00 -0.33 -1.34
H 2.83 0.75 -1.67
H 3.03 -0.82 -0.86
H 1.34 -1.02 2.99
H -3.10 -0.24 2.79
C -0.88 -1.85 -1.22
C -0.61 1.30 1.29

Rotational constants (GHz): 0.654, 0.610, 0.415

**O=C(Cc1ccco1)/N=C/CO, C8H9NO3**

21
O=C(Cc1ccco1)/N=C/CO
H -2.81 1.85 0.68
H -1.11 -2.52 1.35
O 0.69 -0.70 -2.93
C 0.81 -0.31 -1.79
H 2.10 1.25 -1.13
H 1.50 -2.20 0.97
H -1.15 -1.76 -1.07
H 0.88 1.74 -2.32
H 1.44 2.21 1.38
O -1.14 1.47 -0.48
C -0.29 -2.81 0.69
N 0.79 -1.17 -0.68
C -0.26 -1.85 -0.46
C 0.20 1.58 -0.29
O 0.92 -2.86 1.39
C -0.81 2.23 1.59
C 1.05 1.14 -1.42
C -1.74 1.87 0.68
H -0.54 -3.80 0.29
C 0.46 2.04 0.96
H -1.00 2.59 2.59

Rotational constants (GHz): 1.201, 0.723, 0.544